Calculated bond strengths (isolated molecules, 298.15 K, ±2 kJ/mol)

Nc1ccc2cccc([N+](=O)[O-])c2c1:

bond	radicals formed	bond dissociation enthalpy (kJ/mol)
C-N	[NH2] + O=[N+]([O-])c1cccc2cc[c]cc12	443
N-H	[NH]c1ccc2cccc([N+](=O)[O-])c2c1 + [H]	383
C-H	Nc1[c]cc2cccc([N+](=O)[O-])c2c1 + [H]	474
C-H	Nc1c[c]c2cccc([N+](=O)[O-])c2c1 + [H]	474
C-H	Nc1ccc2[c]ccc([N+](=O)[O-])c2c1 + [H]	474
C-H	Nc1ccc2c[c]cc([N+](=O)[O-])c2c1 + [H]	477
C-H	Nc1ccc2cc[c]c([N+](=O)[O-])c2c1 + [H]	480
C-H	Nc1[c]c2c([N+](=O)[O-])cccc2cc1 + [H]	472
C-N	Nc1ccc2ccc[c]c2c1 + O=[N+][O-]	300

Nc1cccc2ccc(-c3ccccc3)cc12:

bond	radicals formed	bond dissociation enthalpy (kJ/mol)
C-N	[NH2] + [c]1cccc2ccc(-c3ccccc3)cc12	436
C-C	Nc1cccc2cc[c]cc12 + [c]1ccccc1	496
N-H	[NH]c1cccc2ccc(-c3ccccc3)cc12 + [H]	362
C-H	Nc1[c]ccc2ccc(-c3ccccc3)cc12 + [H]	474
C-H	Nc1c[c]cc2ccc(-c3ccccc3)cc12 + [H]	471
C-H	Nc1cc[c]c2ccc(-c3ccccc3)cc12 + [H]	477
C-H	Nc1cccc2[c]cc(-c3ccccc3)cc12 + [H]	473
C-H	Nc1cccc2c[c]c(-c3ccccc3)cc12 + [H]	471
C-H	Nc1cccc2ccc(-c3[c]cccc3)cc12 + [H]	470
C-H	Nc1cccc2ccc(-c3c[c]ccc3)cc12 + [H]	471
C-H	Nc1cccc2ccc(-c3cc[c]cc3)cc12 + [H]	473
C-H	Nc1cccc2ccc(-c3ccccc3)[c]c12 + [H]	465

Nc1cccc2ccc(Br)cc12:

bond	radicals formed	bond dissociation enthalpy (kJ/mol)
C-N	[NH2] + Brc1ccc2ccc[c]c2c1	436
C-Br	Nc1cccc2cc[c]cc12 + [Br]	345
N-H	[NH]c1cccc2ccc(Br)cc12 + [H]	364
C-H	Nc1[c]ccc2ccc(Br)cc12 + [H]	475
C-H	Nc1c[c]cc2ccc(Br)cc12 + [H]	472
C-H	Nc1cc[c]c2ccc(Br)cc12 + [H]	477
C-H	Nc1cccc2[c]cc(Br)cc12 + [H]	473
C-H	Nc1cccc2c[c]c(Br)cc12 + [H]	478
C-H	Nc1cccc2ccc(Br)[c]c12 + [H]	471

Nc1cccc2ccc(C(=O)O)cc12:

bond	radicals formed	bond dissociation enthalpy (kJ/mol)
C-N	[NH2] + O=C(O)c1ccc2ccc[c]c2c1	438
C-C	Nc1cccc2cc[c]cc12 + O=[C]O	451
C-O	Nc1cccc2ccc([C]=O)cc12 + [OH]	457
N-H	[NH]c1cccc2ccc(C(=O)O)cc12 + [H]	366
C-H	Nc1[c]ccc2ccc(C(=O)O)cc12 + [H]	475
C-H	Nc1c[c]cc2ccc(C(=O)O)cc12 + [H]	471
C-H	Nc1cc[c]c2ccc(C(=O)O)cc12 + [H]	478
C-H	Nc1cccc2[c]cc(C(=O)O)cc12 + [H]	474
C-H	Nc1cccc2c[c]c(C(=O)O)cc12 + [H]	477
O-H	Nc1cccc2ccc(C([O])=O)cc12 + [H]	457
C-H	Nc1cccc2ccc(C(=O)O)[c]c12 + [H]	469

Nc1cccc2ccc(C(F)(F)F)cc12:

bond	radicals formed	bond dissociation enthalpy (kJ/mol)
C-N	[NH2] + FC(F)(F)c1ccc2ccc[c]c2c1	437
C-C	Nc1cccc2cc[c]cc12 + F[C](F)F	466
C-F	Nc1cccc2ccc([C](F)F)cc12 + [F]	495
N-H	[NH]c1cccc2ccc(C(F)(F)F)cc12 + [H]	367
C-H	Nc1[c]ccc2ccc(C(F)(F)F)cc12 + [H]	475
C-H	Nc1c[c]cc2ccc(C(F)(F)F)cc12 + [H]	471
C-H	Nc1cc[c]c2ccc(C(F)(F)F)cc12 + [H]	478
C-H	Nc1cccc2[c]cc(C(F)(F)F)cc12 + [H]	475
C-H	Nc1cccc2c[c]c(C(F)(F)F)cc12 + [H]	478
C-H	Nc1cccc2ccc(C(F)(F)F)[c]c12 + [H]	471

Nc1cccc2ccc(C3CC3)cc12:

bond	radicals formed	bond dissociation enthalpy (kJ/mol)
C-N	[NH2] + [c]1cccc2ccc(C3CC3)cc12	434
C-C	Nc1cccc2cc[c]cc12 + [CH]1CC1	472
N-H	[NH]c1cccc2ccc(C3CC3)cc12 + [H]	367
C-H	Nc1[c]ccc2ccc(C3CC3)cc12 + [H]	474
C-H	Nc1c[c]cc2ccc(C3CC3)cc12 + [H]	471
C-H	Nc1cc[c]c2ccc(C3CC3)cc12 + [H]	476
C-H	Nc1cccc2[c]cc(C3CC3)cc12 + [H]	472
C-H	Nc1cccc2c[c]c(C3CC3)cc12 + [H]	469
C-H	Nc1cccc2ccc([C]3CC3)cc12 + [H]	403
C-H	Nc1cccc2ccc(C3[CH]C3)cc12 + [H]	453
C-H	Nc1cccc2ccc(C3CC3)[c]c12 + [H]	465

Nc1cccc2ccc(CO)cc12:

bond	radicals formed	bond dissociation enthalpy (kJ/mol)
C-N	[NH2] + OCc1ccc2ccc[c]c2c1	434
C-C	Nc1cccc2cc[c]cc12 + [CH2]O	417
C-O	[CH2]c1ccc2cccc(N)c2c1 + [OH]	336
N-H	[NH]c1cccc2ccc(CO)cc12 + [H]	362
C-H	Nc1[c]ccc2ccc(CO)cc12 + [H]	474
C-H	Nc1c[c]cc2ccc(CO)cc12 + [H]	471
C-H	Nc1cc[c]c2ccc(CO)cc12 + [H]	477
C-H	Nc1cccc2[c]cc(CO)cc12 + [H]	473
C-H	Nc1cccc2c[c]c(CO)cc12 + [H]	471
C-H	Nc1cccc2ccc([CH]O)cc12 + [H]	343
O-H	Nc1cccc2ccc(C[O])cc12 + [H]	439
C-H	Nc1cccc2ccc(CO)[c]c12 + [H]	468

Nc1cccc2ccc(Cc3ccccc3)cc12:

bond	radicals formed	bond dissociation enthalpy (kJ/mol)
C-N	[NH2] + [c]1cccc2ccc(Cc3ccccc3)cc12	435
C-C	Nc1cccc2cc[c]cc12 + [CH2]c1ccccc1	383
C-C	[CH2]c1ccc2cccc(N)c2c1 + [c]1ccccc1	376
N-H	[NH]c1cccc2ccc(Cc3ccccc3)cc12 + [H]	363
C-H	Nc1[c]ccc2ccc(Cc3ccccc3)cc12 + [H]	474
C-H	Nc1c[c]cc2ccc(Cc3ccccc3)cc12 + [H]	471
C-H	Nc1cc[c]c2ccc(Cc3ccccc3)cc12 + [H]	476
C-H	Nc1cccc2[c]cc(Cc3ccccc3)cc12 + [H]	472
C-H	Nc1cccc2c[c]c(Cc3ccccc3)cc12 + [H]	471
C-H	Nc1cccc2ccc([CH]c3ccccc3)cc12 + [H]	344
C-H	Nc1cccc2ccc(Cc3[c]cccc3)cc12 + [H]	472
C-H	Nc1cccc2ccc(Cc3c[c]ccc3)cc12 + [H]	470
C-H	Nc1cccc2ccc(Cc3cc[c]cc3)cc12 + [H]	472
C-H	Nc1cccc2ccc(Cc3ccccc3)[c]c12 + [H]	467